Vibrations of C=C/C=C\NC(C)=O, C6H9NO (computed, isolated molecules, harmonic):

Frequencies (harmonic, cm-1): 26, 58, 93, 117, 151, 248, 339, 398, 444, 513, 601, 620, 676, 684, 805, 918, 925, 971, 984, 1004, 1007, 1058, 1094, 1213, 1254, 1287, 1338, 1387, 1406, 1463, 1479, 1497, 1523, 1654, 1710, 1770, 3056, 3134, 3142, 3153, 3161, 3189, 3235, 3248, 3662
Zero-point energy: 3.824 eV
Entropy at 298.15 K (vibrations below 60 cm^-1 counted as 60): 398.5 J/(mol K)
Rotational constants (GHz): 6.073, 0.868, 0.763